Calculated positions (Å), a relaxed molecule. Atoms in the order of the SMILES, hydrogens last

## CN(/C=C\[C@@H]1CO1)CCC#N

Double bond: C3=C4
Triple bond: C10#N11

C3=C4 Z: N2 and C5 on the same side

23
CN(/C=C\[C@@H]1CO1)CCC#N
C 1.379 2.130 -0.854
N 0.900 0.790 -0.544
C -0.108 0.304 -1.352
C -0.707 -0.902 -1.320
C -0.299 -2.043 -0.479
C -1.197 -3.167 -0.224
O -0.940 -2.221 0.815
C 0.949 0.411 0.860
C -0.339 0.700 1.642
C -0.662 2.124 1.690
N -0.895 3.257 1.711
H 1.479 2.230 -1.932
H 0.720 2.919 -0.482
H 2.364 2.266 -0.415
H -0.438 1.008 -2.108
H -1.517 -1.059 -2.018
H 0.764 -2.250 -0.436
H -2.200 -3.129 -0.630
H -0.789 -4.155 -0.054
H 1.782 0.949 1.310
H 1.157 -0.650 0.967
H -0.232 0.331 2.661
H -1.171 0.160 1.191